# Conformers of COC(=O)[C@@H]1SC[C@@H](C)[C@@H]2[C@H]1N[C@H](N)C[C@@H]2/C=N/c1nnn[nH]1, computed (isolated molecules, atoms numbered as in the SMILES, hydrogens last, from a machine-learned potential, ±0.4 kJ/mol)

conformer: shape | ΔE (kJ/mol)
1: C1-O2-C3-O4 -4°; O2-C3-C5-S6 -85°; N12-C13-N14-H38 -179°; C15-C16-C17-N18 -5°; C17-N18-C19-N20 7°; C3 on C5 axial; C9 on C8 axial; C16 on C10 equatorial; N12 on C11 axial; C8 on C10 axial; C5 on C11 equatorial; N14 on C13 equatorial; C17 on C16 equatorial | 0.0
2: C1-O2-C3-O4 -4°; O2-C3-C5-S6 -89°; N12-C13-N14-H38 66°; C15-C16-C17-N18 -6°; C17-N18-C19-N20 4°; C3 on C5 axial; C9 on C8 axial; C16 on C10 equatorial; N12 on C11 axial; C8 on C10 axial; C5 on C11 equatorial; N14 on C13 equatorial; C17 on C16 equatorial | 2.5
3: C1-O2-C3-O4 -4°; O2-C3-C5-S6 -86°; N12-C13-N14-H38 -179°; C15-C16-C17-N18 131°; C17-N18-C19-N20 3°; C3 on C5 axial; C9 on C8 axial; C16 on C10 equatorial; N12 on C11 axial; C8 on C10 axial; C5 on C11 equatorial; N14 on C13 equatorial; C17 on C16 equatorial | 5.1
4: C1-O2-C3-O4 -3°; O2-C3-C5-S6 -85°; N12-C13-N14-H38 49°; C15-C16-C17-N18 -160°; C17-N18-C19-N20 -18°; C3 on C5 axial; C9 on C8 axial; C16 on C10 equatorial; N12 on C11 axial; C8 on C10 axial; C5 on C11 equatorial; N14 on C13 equatorial; C17 on C16 equatorial | 7.9